# Deprotonation enthalpies of C=CC(CC#N)NC=CCC(=O)O, computed (isolated molecules, 298.15 K, ±0.02 eV)

| ion formed | atom | deprotonation enthalpy (eV) |
| --- | --- | --- |
| C=CC(CC#N)NC=CCC(=O)[O-] | O | 14.361 |
| C=CC(CC#N)NC=C[CH-]C(=O)O | C | 15.237 |
| C=CC([CH-]C#N)NC=CCC(=O)O | C | 15.474 |